## Reaction enthalpies from bond strengths (calculated, isolated molecules, 298.15 K, bond dissociation enthalpies in kJ/mol, machine-learned potential, ±2 kJ/mol)

O=C(CCCO)OP(=O)(O)O + CCl -> COP(=O)(O)O + O=C(Cl)CCCO: ΔH 47.5 kJ/mol
  broken: O-C in O=C(CCCO)OP(=O)(O)O 434.3, C-Cl in CCl 349.7
  formed: O-C in COP(=O)(O)O 381.5, C-Cl in O=C(Cl)CCCO 355.0

O=C(CCCl)OP(=O)(O)O + CCl -> CCC(=O)OP(=O)(O)O + ClCCl: ΔH 7.0 kJ/mol
  broken: C-C in O=C(CCCl)OP(=O)(O)O 350.3, C-Cl in CCl 349.7
  formed: C-C in CCC(=O)OP(=O)(O)O 363.2, C-Cl in ClCCl 329.8